Geometry of C=C[C@H](CO)[C@]1(CO[Si](C)(C)C)[C@H]2NCN[C@H]21, C12H24N2O2Si (calculated, isolated molecules, Å, at the energy minimum)

Rotational constants (GHz): 0.523, 0.345, 0.279

41
C=C[C@H](CO)[C@]1(CO[Si](C)(C)C)[C@H]2NCN[C@H]21
H 0.39 0.24 1.53
Si -0.18 2.50 -0.46
H 1.07 3.28 1.53
H -2.58 1.92 -0.25
H 0.56 4.37 -1.89
C 0.86 3.33 -1.75
H -0.63 -3.43 0.49
C 1.62 -1.90 0.50
H 1.79 -2.81 -0.09
C -0.86 -2.43 0.13
H -3.37 -0.79 -1.09
H -2.38 3.52 -0.94
C -0.10 0.01 0.58
H -1.18 0.11 0.71
C -1.98 2.50 -0.94
C 1.80 -2.26 1.95
H 2.80 -2.60 2.22
H -2.81 -2.71 0.63
H 1.92 3.32 -1.47
O 2.66 -0.55 -1.26
O 0.37 0.94 -0.42
H -2.12 2.10 -1.95
N -2.23 -1.97 0.27
H 0.32 -2.46 -1.81
H 0.77 2.83 -2.71
C 0.24 -1.39 0.16
C 2.72 -0.91 0.10
H -3.06 -2.46 -1.63
H -0.57 2.78 1.97
C 0.88 -2.19 2.91
C -0.34 -1.89 -1.16
H -0.30 4.34 1.19
H 3.69 -1.37 0.26
C -2.64 -1.59 -1.11
H 2.66 -0.03 0.74
H -0.14 -1.87 2.71
N -1.42 -1.16 -1.78
H -1.28 -0.17 -1.66
H 1.11 -2.47 3.93
H 1.89 0.03 -1.34
C 0.03 3.29 1.21